Conformers, calculated (gas phase, atoms numbered as in the SMILES, hydrogens last, ±0.4 kJ/mol)

**C=C/C=C(\C(=O)C#N)[C@@H]1CO1**

conformer: shape | energy above the lowest (kJ/mol)
1: C1-C2-C3-C4 -179°; C3-C4-C5-O6 -175°; C3-C4-C9-C10 70° | 0.0
2: C1-C2-C3-C4 -179°; C3-C4-C5-O6 4°; C3-C4-C9-C10 77° | 0.5
3: C1-C2-C3-C4 180°; C3-C4-C5-O6 16°; C3-C4-C9-C10 -44° | 9.6
4: C1-C2-C3-C4 45°; C3-C4-C5-O6 -158°; C3-C4-C9-C10 68° | 15.7
5: C1-C2-C3-C4 -45°; C3-C4-C5-O6 152°; C3-C4-C9-C10 73° | 17.0

**C=C/C=C(/C(=O)C#N)c1ccco1**

1: C1-C2-C3-C4 179°; C3-C4-C5-O6 178°; C3-C4-C9-C10 -170° | 0.0
2: C1-C2-C3-C4 -176°; C3-C4-C5-O6 -172°; C3-C4-C9-C10 49° | 8.5
3: C1-C2-C3-C4 32°; C3-C4-C5-O6 174°; C3-C4-C9-C10 -147° | 22.2
4: C1-C2-C3-C4 31°; C3-C4-C5-O6 -179°; C3-C4-C9-C10 80° | 27.4